Car of single atoms of C, H, N and O, C7H6N6O6, computed

Start (Å):
C -4.33 -0.06 -0.04
O -1.75 -0.12 0.03
H -0.58 0.06 0.05
C 0.77 -0.04 0.02
N 2.07 -0.08 -0.06
O 3.31 0.01 0.05
H 4.27 0.26 -0.00
C 4.34 1.46 -0.02
N 3.24 1.91 -0.04
O 2.04 1.84 -0.05
H 1.59 2.97 -0.01
C 0.49 3.47 -0.09
N -0.76 3.40 0.03
O -1.81 3.16 -0.07
H -2.43 2.13 0.12
C -3.50 1.73 -0.09
N -4.32 1.15 -0.05
O -1.29 -1.30 0.04
H -3.75 -1.18 0.01
C -3.13 -2.27 0.03
N -1.98 -2.32 -0.05
O 3.75 -1.27 -0.05
H 1.36 -1.22 0.04
C 2.01 -2.39 -0.06
N 3.20 -2.33 0.04

Relaxed: C2H2NO, 4 CHNO and CNO
Energy released: 844 kcal/mol, ±2%

Relaxed positions (Å):
C (-5.32, -1.31, 0.24); O (-2.32, 0.04, 0.18); H (-1.72, 0.80, 0.14); C (0.89, 0.52, 0.05); N (2.08, 0.73, -0.01); O (3.27, 0.98, -0.08); H (5.88, 2.62, -0.19); C (5.14, 3.38, -0.21); N (4.26, 4.12, -0.23); O (3.35, 4.93, -0.25); H (1.47, 4.35, -0.13); C (0.50, 3.89, -0.07); N (-0.51, 3.32, -0.01); O (-1.57, 2.74, 0.05); H (-3.80, 1.56, 0.12); C (-3.58, 0.51, 0.16); N (-4.54, -0.41, 0.20); O (-0.74, -4.13, -0.02); H (-4.06, -3.26, 0.12); C (-3.05, -3.60, 0.07); N (-1.92, -3.84, 0.03); O (3.91, -1.58, -0.13); H (0.75, -2.94, -0.04); C (1.68, -2.40, -0.07); N (2.79, -2.05, -0.10)

Heated to 2200 K, 1.5 ps at each temperature: C2HNO and 5 CHNO

* * *

Cube of single atoms of Cl and Na, Na8Cl10

Start (Å):
Na (2.55, -0.04, -0.06); Na (5.22, 0.07, -0.02); Na (5.42, 2.28, 0.03); Cl (5.47, 4.91, -0.02); Na (3.56, 5.49, 0.00); Cl (0.88, 5.62, -0.07); Cl (0.03, 3.79, 0.10); Cl (-0.09, -0.09, 4.12); Cl (3.80, -0.04, 5.47); Cl (5.43, 0.88, 5.44); Na (5.47, 3.54, 5.48); Na (4.95, 5.45, 5.51); Cl (2.36, 5.42, 5.50); Cl (0.03, 5.16, 5.54); Cl (0.08, 2.58, 5.51); Cl (5.38, 0.02, 2.72); Na (5.48, 5.34, 2.70); Na (-0.06, 5.58, 2.67)

Relaxed: Na8Cl10
Energy released: 19.0 eV, ±2%

Relaxed positions (Å):
Na 2.38 0.47 1.03
Na 4.98 -1.75 0.46
Na 4.91 3.22 0.82
Cl 5.07 5.66 -0.13
Na 2.53 5.42 -0.66
Cl 1.58 6.35 1.57
Cl 2.34 2.88 -0.03
Cl 1.47 1.29 3.39
Cl 2.42 0.62 6.16
Cl 3.32 0.31 7.92
Na 4.04 1.51 3.97
Na 5.36 5.71 5.39
Cl 4.26 4.08 3.42
Cl 0.02 5.42 5.94
Cl 0.48 3.67 5.10
Cl 5.07 0.66 1.71
Na 4.12 6.55 2.16
Na 1.61 3.85 2.42

* * *

Star of single atoms of Si, Si21

Start (Å):
Si 0.00 7.05 0.00
Si -0.63 5.17 0.02
Si -1.32 3.23 -0.03
Si -1.92 1.34 0.05
Si -2.59 -0.64 0.00
Si -3.08 -2.62 -0.12
Si -3.67 -4.64 -0.04
Si -1.96 -4.06 0.02
Si -0.17 -2.88 -0.04
Si 1.56 -1.60 -0.02
Si 3.00 -0.44 -0.07
Si 4.72 0.77 0.05
Si 6.40 2.03 -0.03
Si 3.12 2.23 -0.01
Si 1.08 2.20 -0.04
Si -3.10 2.19 0.09
Si -5.16 2.17 -0.03
Si -4.79 0.81 0.13
Si 1.92 -4.02 -0.13
Si 3.54 -5.22 0.01
Si 3.10 -2.52 -0.01

Relaxed: Si21
Energy released: 4977 kJ/mol, ±2%